# Calculated enthalpies of isomers (gas phase, 298.15 K)

## C11H12N2O2 (±3 kJ/mol)

isomer,relative enthalpy (kJ/mol)
CC(C)c1ccc2c([N+](=O)[O-])c[nH]c2c1,283.9
CC(C)c1cc2cccc([N+](=O)[O-])c2[nH]1,261.3
COCc1cc(Oc2ccccc2)[nH]n1,216.5
COc1ccc(-c2cc(OC)n[nH]2)cc1,182.1
COc1c[nH]c2cc(NC(C)=O)ccc12,58.6
COc1cccc2cc(NC(C)=O)[nH]c12,30.7
COc1cc2cccc(NC(C)=O)c2[nH]1,28.4
CC(=O)Oc1cccc2cc(CN)[nH]c12,23.7
COC(=O)c1cc2cccc(CN)c2[nH]1,9.5
COC(=O)c1cccc2cc(CN)[nH]c12,3.2
CC(=O)Nc1cc2cccc(CO)c2[nH]1,0.4
CC(=O)Nc1cccc2cc(CO)[nH]c12,0.0

## C6H8N2O (±1.7 kJ/mol)

isomer,relative enthalpy (kJ/mol)
NC/N=C/c1ccco1,69.0
N#CC/C=C/C(=O)CN,38.8
CC(=O)/C=N/CCC#N,31.4
N=C(N)Cc1ccco1,0.0

## C14H15FN2O5S (±1.4 kJ/mol)

isomer,relative enthalpy (kJ/mol)
COC(=O)c1cccc(CC[C@@]2(F)SC[C@]2(C(N)=O)C(=O)O)n1,11.8
COC(=O)c1cccc(CC[C@@]2(F)SC[C@@]2(C(N)=O)C(=O)O)n1,0.0

## C5H7NO4 (±0.8 kJ/mol)

isomer,relative enthalpy (kJ/mol)
C[C@@H]1COC(=O)[C@H]1[N+](=O)[O-],0.9
C[C@@H]1COC(=O)[C@@H]1[N+](=O)[O-],0.0

## C7H13NO (±0.8 kJ/mol)

isomer,relative enthalpy (kJ/mol)
OC[N@@]1C[C@H]1C1CCC1,13.0
OC[N@@]1C[C@@H]1C1CCC1,0.0

## C12H10N4O2S (±3 kJ/mol)

isomer,relative enthalpy (kJ/mol)
C=C/C(=N\OC#CC)c1csc(Cc2ncno2)n1,525.4
CC(C)c1cccc2nc3c([N+](=O)[O-])nsc3nc12,260.1
OC[C@@H](Oc1cccc2ncncc12)c1csnn1,99.1
O=S(=O)(Nc1cnn[nH]1)c1cccc2ccccc12,80.6
Cc1cc2ccncc2cc1S(=O)(=O)c1nc[nH]n1,58.1
O=S(=O)(Nc1ccccn1)c1[nH]nc2ccccc12,47.4
C=Cc1cccc(C(=O)Nc2cnns2)c1C(N)=O,12.3
O=S(=O)(Nc1cnc2ccccc2n1)c1cc[nH]c1,0.0